**Computed isomers (isolated molecules, 298.15 K)**

C13H17NO3 (±0.3 kcal/mol)

| isomer | enthalpy above the lowest of these (kcal/mol) |
| --- | --- |
| O=[N+]([O-])c1ccc([C@H]2CC[C@H](CO)CC2)cc1 | 0.0 |
| O=[N+]([O-])c1ccc([C@H]2CC[C@@H](CO)CC2)cc1 | 1.7 |

C7H10F2N2O3 (±0.6 kcal/mol)

| isomer | enthalpy above the lowest of these (kcal/mol) |
| --- | --- |
| NC(=O)N1[C@@H]2[C@@H](C(F)F)[C@H](O)OC[C@@H]21 | 0.0 |
| N#C[C@@H]1OCC[C@H](O)[C@H]1NOC(F)F | 39.4 |
| O=[N+]([O-])[C@@H]1C[C@@H]2N[C@@H](C(F)F)C[C@@]21O | 66.2 |

C11H7N7 (±0.3 kcal/mol)

| isomer | enthalpy above the lowest of these (kcal/mol) |
| --- | --- |
| C(=N/c1ncc2ncncc2n1)/c1ncccn1 | 0.0 |
| C(=N\c1ncc2ncncc2n1)/c1ncccn1 | 0.2 |

C8H9NO (±0.2 kcal/mol)

| isomer | enthalpy above the lowest of these (kcal/mol) |
| --- | --- |
| N#C[C@@H]1C[C@@H]1/C=C/[C@H]1CO1 | 0.0 |
| N#C[C@@H]1C[C@@H]1/C=C/[C@@H]1CO1 | 0.3 |
| N#C[C@@H]1C[C@@H]1/C=C\[C@H]1CO1 | 1.8 |
| N#C[C@@H]1C[C@@H]1/C=C\[C@@H]1CO1 | 2.0 |

C5H8ClNOS (±0.19 kcal/mol)

| isomer | enthalpy above the lowest of these (kcal/mol) |
| --- | --- |
| C[S@@](=O)/N=C/C=C/CCl | 0.0 |
| C[S@@](=O)/N=C/C=C\CCl | 1.8 |
| C[S@@](=O)/N=C\C=C\CCl | 4.4 |
| C[S@@](=O)/N=C\C=C/CCl | 7.3 |

C11H14F3N3O (±0.3 kcal/mol)

| isomer | enthalpy above the lowest of these (kcal/mol) |
| --- | --- |
| C=C[C@@H]1CC[C@H]1[C@H](C)n1cnc(OC(F)(F)F)n1 | 0.0 |
| C=C[C@@H]1CC[C@H]1[C@@H](C)n1cnc(OC(F)(F)F)n1 | 0.7 |
| C=C[C@@H]1CC[C@@H]1[C@@H](C)n1cnc(OC(F)(F)F)n1 | 1.6 |
| C=C[C@@H]1CC[C@@H]1[C@H](C)n1cnc(OC(F)(F)F)n1 | 2.0 |

C9H14O (±0.2 kcal/mol)

| isomer | enthalpy above the lowest of these (kcal/mol) |
| --- | --- |
| C=CCOC/C=C/C1CC1 | 0.0 |
| C=CCOC/C=C\C1CC1 | 0.2 |

C6H8N2O (±0.4 kcal/mol)

| isomer | enthalpy above the lowest of these (kcal/mol) |
| --- | --- |
| C=C(C)CC(=O)C=[N+]=[N-] | 0.0 |
| C=CCCC(=O)C=[N+]=[N-] | 3.5 |
| [N-]=[N+]=CC(=O)CC1CC1 | 10.2 |